Conformers of CCC(=S)c1ccc(Cl)cc1 (calculated, gas phase, atoms numbered as in the SMILES, hydrogens last, ±0.1 kcal/mol)

conformer: shape, energy above the lowest (kcal/mol)
- 1: C1-C2-C3-S4 -104°; C2-C3-C5-C6 -168°, 0.00
- 2: C1-C2-C3-S4 96°; C2-C3-C5-C6 -180°, 0.04